**Computed bonds broken and formed (gas phase, 298.15 K, bond dissociation enthalpies in kJ/mol, ±2 kJ/mol)**

N#CCC(=O)OC(=O)CC#N + Cl (hydrogen chloride) → N#CCC(=O)OC(=O)CCl + C#N (hydrogen cyanide)
Broken: C-C in N#CCC(=O)OC(=O)CC#N 465, Cl-H in Cl (hydrogen chloride) 431
Formed: C-Cl in N#CCC(=O)OC(=O)CCl 315, C-H in C#N (hydrogen cyanide) 528
ΔH = 896 - 843 = 53 kJ/mol

CS(=O)(=O)C(O)C(=O)OCBr + CCl (chloromethane) → C (methane) + CS(=O)(=O)C(O)C(=O)OC(Cl)Br
Broken: H-C in CS(=O)(=O)C(O)C(=O)OCBr 421, C-Cl in CCl (chloromethane) 350
Formed: H-C in C (methane) 438, C-Cl in CS(=O)(=O)C(O)C(=O)OC(Cl)Br 330
ΔH = 771 - 768 = 3 kJ/mol

Cc1nc(CO)c[nH]1 + Br (hydrogen bromide) → Cc1nc(Br)c[nH]1 + CO (methanol)
Broken: C-C in Cc1nc(CO)c[nH]1 445, Br-H in Br (hydrogen bromide) 365
Formed: C-Br in Cc1nc(Br)c[nH]1 357, C-H in CO (methanol) 402
ΔH = 810 - 759 = 51 kJ/mol